**Conformers (computed, isolated molecules, atoms numbered as in the SMILES, hydrogens last, machine-learned potential, ±0.4 kJ/mol)**

C#C[C@@H]1C(=O)NC(=O)[C@H]1CCl:

conformer,shape,relative energy (kJ/mol)
1,C7-C9-C10-Cl11 64°,0.00
2,C7-C9-C10-Cl11 -179°,6.27
3,C7-C9-C10-Cl11 -77°,16.02

C#C[C@@H]1C(=O)NC(=O)[C@@H]1CF:

conformer,shape,relative energy (kJ/mol)
1,C7-C9-C10-F11 -57°,0.00
2,C7-C9-C10-F11 171°,1.66
3,C7-C9-C10-F11 63°,10.74
4,C7-C9-C10-F11 80°,10.79

C#C[C@@H]1C(=O)NC(=O)[C@H]1CF:

conformer,shape,relative energy (kJ/mol)
1,C7-C9-C10-F11 65°,0.00
2,C7-C9-C10-F11 179°,6.98
3,C7-C9-C10-F11 -76°,15.06